**Tautomeric equilibria (computed, isolated molecules, 298.15 K, machine-learned potential, ±1.7 kJ/mol)**

tautomer A	tautomer B	ΔH (A to B) (kJ/mol)	ΔG (A to B) (kJ/mol)	B at equilibrium (%)
C=C(O)c1csc(C2CC2)n1	CC(=O)c1csc(C2CC2)n1	-44.4	-47.4	>99
C=C(O)c1csc(CN)n1	CC(=O)c1csc(CN)n1	-44.5	-47.9	>99
CC(=O)C1=CSC(=Cc2ccccc2)N1	CC(=O)c1csc(Cc2ccccc2)n1	-66.3	-64.6	>99
C=C(O)c1csc(Cc2ccccc2)n1	CC(=O)c1csc(Cc2ccccc2)n1	-45.4	-48.5	>99
C=C(O)C1=CSC(=Cc2ccccc2)N1	CC(=O)c1csc(Cc2ccccc2)n1	-123.7	-125.5	>99
C=C(O)c1csc(Cl)n1	CC(=O)c1csc(Cl)n1	-45.6	-48.6	>99
C=C(O)c1csc(F)n1	CC(=O)c1csc(F)n1	-45.7	-48.3	>99
C=C(O)c1csc(N(C)C)n1	CC(=O)c1csc(N(C)C)n1	-44.4	-47.2	>99
C=C(O)c1csc(=N)[nH]1	CC(=O)c1csc(N)n1	-101.3	-102.9	>99
C=C(O)c1csc(N)n1	CC(=O)c1csc(N)n1	-44.8	-47.8	>99
CC(=O)c1csc(=N)[nH]1	CC(=O)c1csc(N)n1	-31.0	-30.4	>99
CC(=O)c1csc(=O)[nH]1	CC(=O)c1csc(O)n1	40.2	41.0	<1
C=C(O)c1csc(O)n1	CC(=O)c1csc(O)n1	-46.5	-49.3	>99
C=C(O)c1csc(=O)[nH]1	CC(=O)c1csc(O)n1	-18.8	-20.1	>99
C=C(O)c1csc([N+](=O)[O-])n1	CC(=O)c1csc([N+](=O)[O-])n1	-44.3	-46.8	>99
C=C(O)c1cscn1	CC(=O)c1cscn1	-44.1	-47.0	>99
C=C(O)c1nc(Br)cs1	CC(=O)c1nc(Br)cs1	-40.4	-43.9	>99
C=C(O)c1nc(C(C)(C)C)cs1	CC(=O)c1nc(C(C)(C)C)cs1	-39.6	-43.1	>99